**Computed tautomeric equilibria (isolated molecules, 298.15 K, from a machine-learned potential, ±1.6 kJ/mol)**

tautomer A: tautomer B; ΔH (A to B) (kJ/mol); ΔG (A to B) (kJ/mol); B at equilibrium (%)
N#CCC1CN=NN1: N#CCC1CNN=N1; 0.5; 0.2; 48
NC(=O)N1CCN=N1: N=C(O)N1CCN=N1; 67.1; 69.1; <1
NC1CN=NN1: NC1CNN=N1; 3.3; 2.7; 25
O=C(O)CC1CN=NN1: OC(O)=CC1CNN=N1; 91.6; 91.8; <1
O=C(O)CC1CN=NN1: O=C(O)CC1CNN=N1; 3.1; 1.4; 36
O=C(O)CC1CN=NN1: OC(O)=CC1CN=NN1; 95.2; 95.9; <1
O=C(O)CN1CCN=N1: OC(O)=CN1CCN=N1; 91.2; 91.3; <1
[SiH3]C1CN=NN1: [SiH3]C1CNN=N1; -0.2; -1.1; 61